Relaxed molecules: calculated positions (Å); atoms in the order of the SMILES, hydrogens last

C=CC[C@@H]1C=C1C(F)(F)F:

Angles: C1–C2–C3 124°, C2–C3–C4 111°, C3–C4–C5 122°, C3–C4–C6 121°, C5–C4–C6 51°, C4–C5–C6 64°, C4–C6–C5 65°, C4–C6–C7 146°, C5–C6–C7 149°, C6–C7–F8 111°, C6–C7–F9 112°, C6–C7–F10 111°, F8–C7–F9 108°, F8–C7–F10 107°, F9–C7–F10 108°

17
C=CC[C@@H]1C=C1C(F)(F)F
C 1.284 0.688 2.595
C 0.384 0.298 1.694
C -0.084 1.141 0.547
C 0.355 0.557 -0.781
C -0.503 0.664 -2.019
C -0.455 -0.503 -1.463
C -0.886 -1.911 -1.450
F 0.156 -2.740 -1.552
F -1.720 -2.184 -2.455
F -1.519 -2.208 -0.308
H 1.605 0.033 3.391
H 1.720 1.679 2.557
H -0.033 -0.702 1.754
H 0.316 2.153 0.652
H -1.174 1.212 0.553
H 1.434 0.523 -0.913
H -0.881 1.299 -2.798

NCC[C@@](N)(O)c1ccncc1:

Angles: N1–C2–C3 111°, C2–C3–C4 115°, C3–C4–N5 109°, C3–C4–O6 110°, C3–C4–C7 109°, N5–C4–O6 113°, N5–C4–C7 108°, O6–C4–C7 107°, C4–C7–C8 122°, C4–C7–C12 121°, C8–C7–C12 118°, C7–C8–C9 119°, C8–C9–N10 124°, C9–N10–C11 116°, N10–C11–C12 124°, C7–C12–C11 119°

25
NCC[C@@](N)(O)c1ccncc1
N 2.982 -0.897 0.960
C 2.110 0.077 1.635
C 0.668 -0.072 1.174
C 0.444 0.157 -0.330
N 0.898 1.494 -0.678
O 1.083 -0.861 -1.082
C -1.041 0.068 -0.620
C -1.601 -1.058 -1.210
C -2.978 -1.096 -1.408
N -3.812 -0.114 -1.063
C -3.259 0.965 -0.499
C -1.899 1.105 -0.260
H 3.953 -0.703 1.156
H 2.795 -1.827 1.313
H 2.476 1.076 1.396
H 2.142 -0.015 2.724
H 0.051 0.637 1.726
H 0.307 -1.075 1.411
H 0.684 1.662 -1.654
H 1.905 1.537 -0.598
H 1.957 -0.981 -0.676
H -0.974 -1.881 -1.515
H -3.434 -1.963 -1.870
H -3.944 1.758 -0.225
H -1.511 2.007 0.189